Bonds broken and formed (calculated, isolated molecules, 298.15 K, bond dissociation enthalpies in kJ/mol, ±2 kJ/mol)

C#CN1CCC(SC)C1 + hydrogen chloride (Cl) -> C#CN1CCC(Cl)(SC)C1 + hydrogen ([H][H]): ΔH 57 kJ/mol
  broken: C-H in C#CN1CCC(SC)C1 382, Cl-H in hydrogen chloride (Cl) 431
  formed: C-Cl in C#CN1CCC(Cl)(SC)C1 321, H-H in hydrogen ([H][H]) 435